Bond lengths and angles (calculated, gas phase, atoms numbered as in the SMILES, hydrogens last):

**Cc1ccc(COS(=O)(=O)O)cc1**

{"bond": "C1-C2", "length_angstrom": 1.502}
{"bond": "C2:C3", "length_angstrom": 1.397}
{"bond": "C3:C4", "length_angstrom": 1.387}
{"bond": "C4:C5", "length_angstrom": 1.395}
{"bond": "C5-C6", "length_angstrom": 1.498}
{"bond": "C6-O7", "length_angstrom": 1.458}
{"bond": "O7-S8", "length_angstrom": 1.571}
{"bond": "S8=O9", "length_angstrom": 1.421}
{"bond": "S8=O10", "length_angstrom": 1.406}
{"bond": "S8-O11", "length_angstrom": 1.572}
{"bond": "C5:C12", "length_angstrom": 1.394}
{"bond": "C12:C13", "length_angstrom": 1.393}
{"bond": "C13:C2", "length_angstrom": 1.393}

{"angle": "C1-C2-C3", "value_degrees": 120.7}
{"angle": "C1-C2-C13", "value_degrees": 121.0}
{"angle": "C3-C2-C13", "value_degrees": 118.3}
{"angle": "C2-C3-C4", "value_degrees": 121.0}
{"angle": "C3-C4-C5", "value_degrees": 120.5}
{"angle": "C4-C5-C6", "value_degrees": 120.3}
{"angle": "C4-C5-C12", "value_degrees": 118.9}
{"angle": "C6-C5-C12", "value_degrees": 120.7}
{"angle": "C5-C6-O7", "value_degrees": 112.1}
{"angle": "C6-O7-S8", "value_degrees": 117.6}
{"angle": "O7-S8-O9", "value_degrees": 108.6}
{"angle": "O7-S8-O10", "value_degrees": 106.3}
{"angle": "O7-S8-O11", "value_degrees": 103.1}
{"angle": "O9-S8-O10", "value_degrees": 122.9}

**N#CCOS(=O)(=O)O**

{"bond": "N1#C2", "length_angstrom": 1.156}
{"bond": "C2-C3", "length_angstrom": 1.470}
{"bond": "C3-O4", "length_angstrom": 1.428}
{"bond": "O4-S5", "length_angstrom": 1.594}
{"bond": "S5=O6", "length_angstrom": 1.418}
{"bond": "S5=O7", "length_angstrom": 1.402}
{"bond": "S5-O8", "length_angstrom": 1.564}

{"angle": "N1-C2-C3", "value_degrees": 175.0}
{"angle": "C2-C3-O4", "value_degrees": 111.0}
{"angle": "C3-O4-S5", "value_degrees": 117.0}
{"angle": "O4-S5-O6", "value_degrees": 107.5}
{"angle": "O4-S5-O7", "value_degrees": 105.4}
{"angle": "O4-S5-O8", "value_degrees": 102.4}
{"angle": "O6-S5-O7", "value_degrees": 123.9}
{"angle": "O6-S5-O8", "value_degrees": 109.2}
{"angle": "O7-S5-O8", "value_degrees": 106.4}

**O=C(O)CCOS(=O)(=O)O**

{"bond": "O1=C2", "length_angstrom": 1.213}
{"bond": "C2-O3", "length_angstrom": 1.329}
{"bond": "C2-C4", "length_angstrom": 1.503}
{"bond": "C4-C5", "length_angstrom": 1.517}
{"bond": "C5-O6", "length_angstrom": 1.440}
{"bond": "O6-S7", "length_angstrom": 1.577}
{"bond": "S7=O8", "length_angstrom": 1.405}
{"bond": "S7=O9", "length_angstrom": 1.423}
{"bond": "S7-O10", "length_angstrom": 1.559}

{"angle": "O1-C2-O3", "value_degrees": 122.3}
{"angle": "O1-C2-C4", "value_degrees": 125.9}
{"angle": "O3-C2-C4", "value_degrees": 111.7}
{"angle": "C2-C4-C5", "value_degrees": 114.6}
{"angle": "C4-C5-O6", "value_degrees": 115.0}
{"angle": "C5-O6-S7", "value_degrees": 119.4}
{"angle": "O6-S7-O8", "value_degrees": 105.6}
{"angle": "O6-S7-O9", "value_degrees": 108.3}
{"angle": "O6-S7-O10", "value_degrees": 102.6}
{"angle": "O8-S7-O9", "value_degrees": 121.8}
{"angle": "O8-S7-O10", "value_degrees": 108.1}
{"angle": "O9-S7-O10", "value_degrees": 108.8}

**O=S(=O)(O)OCC1CC1**

{"bond": "O1=S2", "length_angstrom": 1.413}
{"bond": "S2=O3", "length_angstrom": 1.413}
{"bond": "S2-O4", "length_angstrom": 1.583}
{"bond": "S2-O5", "length_angstrom": 1.560}
{"bond": "O5-C6", "length_angstrom": 1.459}
{"bond": "C6-C7", "length_angstrom": 1.487}
{"bond": "C7-C8", "length_angstrom": 1.500}
{"bond": "C8-C9", "length_angstrom": 1.501}
{"bond": "C9-C7", "length_angstrom": 1.505}

{"angle": "O1-S2-O3", "value_degrees": 123.1}
{"angle": "O1-S2-O4", "value_degrees": 108.5}
{"angle": "O1-S2-O5", "value_degrees": 105.9}
{"angle": "O3-S2-O4", "value_degrees": 105.2}
{"angle": "O3-S2-O5", "value_degrees": 109.9}
{"angle": "O4-S2-O5", "value_degrees": 102.3}
{"angle": "S2-O5-C6", "value_degrees": 116.6}
{"angle": "O5-C6-C7", "value_degrees": 107.5}
{"angle": "C6-C7-C8", "value_degrees": 118.4}
{"angle": "C6-C7-C9", "value_degrees": 117.4}
{"angle": "C8-C7-C9", "value_degrees": 59.9}
{"angle": "C7-C8-C9", "value_degrees": 60.2}
{"angle": "C8-C9-C7", "value_degrees": 59.9}